## Proton affinities (computed, isolated molecules, 298.15 K, from a machine-learned potential, ±0.02 eV)

### CN(C)C1CCNN1

ion formed	atom	proton affinity (eV)
C[NH+](C)C1CCNN1	N	10.076
CN(C)C1CC[NH2+]N1	N	9.751
CN(C)C1CCN[NH2+]1	N	9.689

### CN(C)C1CCSC1

ion formed	atom	proton affinity (eV)
C[NH+](C)C1CCSC1	N	9.989
CN(C)C1CC[SH+]C1	S	8.862

### CN(C)C1CNC1

ion formed	atom	proton affinity (eV)
C[NH+](C)C1CNC1	N	9.971
CN(C)C1C[NH2+]C1	N	9.893

### CN(C)C1NCCC1S

ion formed	atom	proton affinity (eV)
C[NH+](C)C1NCCC1S	N	10.222
CN(C)C1[NH2+]CCC1S	N	9.892
CN(C)C1NCCC1[SH2+]	S	8.683